Calculated vibrations (isolated molecules, harmonic):

NS(=O)(=O)c1ncco1, C3H4N2O3S

Vibrational wavenumbers, cm⁻¹: 35, 122, 170, 276, 322, 360, 389, 459, 526, 587, 621, 680, 725, 783, 878, 906, 928, 952, 1099, 1100, 1129, 1159, 1210, 1255, 1367, 1445, 1536, 1578, 1600, 3282, 3311, 3540, 3654
Zero-point energy: 227.2 kJ/mol
Entropy at 298.15 K (vibrations below 60 cm^-1 counted as 60): 371.2 J/(mol K)
Rotational constants (GHz): 3.274, 1.112, 0.997

NS(=O)(=O)c1ncn(C[C@@H]2CNCc3nncnc32)n1, C9H12N8O2S

Vibrational wavenumbers, cm⁻¹: 26, 32, 37, 62, 95, 112, 144, 165, 209, 225, 268, 294, 307, 342, 359, 377, 395, 405, 420, 438, 462, 494, 530, 545, 563, 596, 622, 658, 680, 703, 707, 743, 778, 806, 854, 866, 884, 896, 931, 955, 965, 987, 1010, 1020, 1048, 1060, 1077, 1090, 1105, 1139, 1180, 1195, 1204, 1217, 1221, 1234, 1261, 1288, 1300, 1333, 1336, 1349, 1370, 1377, 1394, 1421, 1430, 1432, 1455, 1468, 1488, 1493, 1497, 1507, 1537, 1572, 1589, 1603, 2950, 2957, 3051, 3087, 3111, 3112, 3148, 3207, 3261, 3531, 3555, 3641
Zero-point energy: 639.1 kJ/mol
Entropy at 298.15 K (vibrations below 60 cm^-1 counted as 60): 544.5 J/(mol K)
Rotational constants (GHz): 0.749, 0.195, 0.190

NS(=O)(=O)c1ncnc2c1C[C@@H](O)[C@H]2F, C7H8FN3O3S

Vibrational wavenumbers, cm⁻¹: 19, 60, 90, 122, 146, 201, 232, 253, 274, 297, 311, 350, 366, 406, 445, 478, 491, 529, 562, 571, 587, 644, 674, 696, 776, 831, 854, 879, 905, 917, 963, 984, 1008, 1098, 1100, 1141, 1144, 1191, 1208, 1215, 1228, 1258, 1284, 1328, 1333, 1352, 1380, 1409, 1419, 1426, 1464, 1476, 1600, 1603, 1628, 3054, 3064, 3074, 3135, 3206, 3532, 3645, 3820
Zero-point energy: 435.1 kJ/mol
Entropy at 298.15 K (vibrations below 60 cm^-1 counted as 60): 474.0 J/(mol K)
Rotational constants (GHz): 1.077, 0.392, 0.320